Cup cut from magnesium oxide, Mg32O32, heated, 1.5 ps at each temperature, calculated:

temperature (K),bonds left from before heating,pieces,outcome
300,95%,1,bends but holds
700,91%,1,bends but holds
1100,93%,1,bends but holds
1600,88%,1,bends but holds
2200,70%,1,loses its order